Bond strengths (computed, isolated molecules, 298.15 K, ±0.6 kcal/mol):

**O=Cc1ncc(-c2ccccc2)cn1**

bond,radicals formed,bond dissociation enthalpy (kcal/mol)
C-C,O=Cc1nc[c]cn1 + [c]1ccccc1 (phenyl radical),120.3
C-H,O=Cc1ncc(-c2cc[c]cc2)cn1 + [H] (hydrogen atom),113.2
C-H,O=Cc1ncc(-c2c[c]ccc2)cn1 + [H] (hydrogen atom),113.1
C-H,O=Cc1ncc(-c2[c]cccc2)cn1 + [H] (hydrogen atom),112.8
C-H,O=Cc1n[c]c(-c2ccccc2)cn1 + [H] (hydrogen atom),106.2
C-C,[CH]=O (formyl radical) + [c]1ncc(-c2ccccc2)cn1,91.9
C-H,O=[C]c1ncc(-c2ccccc2)cn1 + [H] (hydrogen atom),91.6

**CC(C)c1nc(-c2ccccc2)c[nH]1**

bond,radicals formed,bond dissociation enthalpy (kcal/mol)
C-C,CC(C)c1n[c]c[nH]1 + [c]1ccccc1 (phenyl radical),124.7
C-H,CC(C)c1nc(-c2ccccc2)[c][nH]1 + [H] (hydrogen atom),119.7
C-H,CC(C)c1nc(-c2cc[c]cc2)c[nH]1 + [H] (hydrogen atom),112.8
C-H,CC(C)c1nc(-c2c[c]ccc2)c[nH]1 + [H] (hydrogen atom),112.3
C-H,CC(C)c1nc(-c2[c]cccc2)c[nH]1 + [H] (hydrogen atom),112.0
C-C,C[CH]C (isopropyl radical) + [c]1nc(-c2ccccc2)c[nH]1,107.8
C-H,[CH2]C(C)c1nc(-c2ccccc2)c[nH]1 + [H] (hydrogen atom),101.5
N-H,CC(C)C1=NC(c2ccccc2)=C[N]1 + [H] (hydrogen atom),88.2
C-H,C[C](C)c1nc(-c2ccccc2)c[nH]1 + [H] (hydrogen atom),85.1
C-C,[CH3] (methyl radical) + C[CH]c1nc(-c2ccccc2)c[nH]1,76.1

**COc1ccc(NC(N)=O)cc1**

bond,radicals formed,bond dissociation enthalpy (kcal/mol)
C-H,COc1c[c]c(NC(N)=O)cc1 + [H] (hydrogen atom),113.2
C-H,COc1[c]cc(NC(N)=O)cc1 + [H] (hydrogen atom),112.6
C-N,COc1cc[c]cc1 + [NH]C(N)=O,106.1
N-H,COc1ccc(NC([NH])=O)cc1 + [H] (hydrogen atom),105.6
C-O,C[O] (methoxy radical) + NC(=O)Nc1cc[c]cc1,102.0
C-H,[CH2]Oc1ccc(NC(N)=O)cc1 + [H] (hydrogen atom),97.7
C-N,COc1ccc(N[C]=O)cc1 + [NH2] (amino radical),96.2
N-H,COc1ccc([N]C(N)=O)cc1 + [H] (hydrogen atom),89.0
C-N,COc1ccc([NH])cc1 + N[C]=O,78.9
C-O,[CH3] (methyl radical) + NC(=O)Nc1ccc([O])cc1,61.3